Conformers (computed, gas phase, atoms numbered as in the SMILES, hydrogens last, ±0.004 eV)

O[C@@H](C[C@@H]1CO1)[C@H](O)c1ccc(C(F)(F)F)cc1

conformer	shape	ΔE (eV)
1	H19-O1-C2-C3 34°; O1-C2-C3-C4 -67°; C2-C3-C4-C5 132°; O1-C2-C7-O8 -59°; C2-C7-O8-H27 48°; hydrogen bond O1-H···O6 1.96 Å; hydrogen bond O8-H···O1 2.20 Å	0.000
2	H19-O1-C2-C3 176°; O1-C2-C3-C4 70°; C2-C3-C4-C5 147°; O1-C2-C7-O8 -172°; C2-C7-O8-H27 80°; hydrogen bond O8-H···O6 2.05 Å	0.034
3	H19-O1-C2-C3 -96°; O1-C2-C3-C4 51°; C2-C3-C4-C5 144°; O1-C2-C7-O8 -51°; C2-C7-O8-H27 -66°; hydrogen bond O1-H···O8 2.16 Å; hydrogen bond O8-H···O6 1.84 Å	0.059
4	H19-O1-C2-C3 -96°; O1-C2-C3-C4 50°; C2-C3-C4-C5 144°; O1-C2-C7-O8 -51°; C2-C7-O8-H27 -66°; hydrogen bond O1-H···O8 2.17 Å; hydrogen bond O8-H···O6 1.85 Å	0.059

O=S(=O)(c1ccccc1)c1nncc2c1[C@H]1NCC[C@H]1SC2

conformer	shape	ΔE (eV)
1	O1-S2-C4-C5 23°; O1-S2-C10-N11 -111°	0.000
2	O1-S2-C4-C5 -154°; O1-S2-C10-N11 -110°	0.053
3	O1-S2-C4-C5 7°; O1-S2-C10-N11 154°	0.121
4	O1-S2-C4-C5 -158°; O1-S2-C10-N11 -42°	0.149

O=[N+]([O-])c1nc(OC(F)(F)F)n([P@](CBr)[C@H](Cl)Br)n1

conformer	shape	ΔE (eV)
1	O1-N2-C4-N5 -179°; N5-C6-O7-C8 -1°; C6-O7-C8-F9 -61°; C6-N12-P13-C14 -131°; N12-P13-C14-Br15 69°	0.000
2	O1-N2-C4-N5 178°; N5-C6-O7-C8 0°; C6-O7-C8-F9 -61°; C6-N12-P13-C14 -111°; N12-P13-C14-Br15 -57°	0.101
3	O1-N2-C4-N5 -1°; N5-C6-O7-C8 8°; C6-O7-C8-F9 58°; C6-N12-P13-C14 -150°; N12-P13-C14-Br15 76°	0.122
4	O1-N2-C4-N5 -178°; N5-C6-O7-C8 -2°; C6-O7-C8-F9 -61°; C6-N12-P13-C14 47°; N12-P13-C14-Br15 61°	0.140